**Vibrations, computed (gas phase, harmonic)**

C[C@H](C1CC1)[C@]12CCC[C@@H]1[C@@H](CCO)CC2, C15H26O:

Harmonic vibrations (cm^-1): 45, 52, 78, 109, 115, 143, 160, 162, 194, 200, 220, 252, 281, 293, 306, 325, 342, 392, 409, 467, 471, 513, 554, 589, 627, 676, 745, 766, 776, 796, 830, 840, 843, 879, 895, 904, 932, 935, 951, 966, 976, 984, 989, 1008, 1020, 1045, 1052, 1066, 1079, 1088, 1102, 1105, 1122, 1132, 1144, 1164, 1177, 1184, 1196, 1204, 1214, 1222, 1227, 1242, 1259, 1268, 1275, 1289, 1298, 1306, 1317, 1325, 1329, 1332, 1357, 1360, 1372, 1386, 1398, 1413, 1428, 1428, 1440, 1471, 1476, 1489, 1495, 1501, 1506, 1510, 1515, 1518, 1519, 1523, 2933, 2998, 3007, 3012, 3030, 3043, 3046, 3050, 3057, 3059, 3067, 3078, 3091, 3092, 3100, 3106, 3109, 3116, 3118, 3132, 3137, 3141, 3150, 3221, 3235, 3851
Zero-point energy: 1016 kJ/mol
Entropy at 298.15 K (vibrations below 60 cm^-1 counted as 60): 530.7 J/(mol K)
Rotational constants (GHz): 0.694, 0.400, 0.340

C[C@H](C1CC1)[C@@]12CCC[C@H]1[C@@H](CCO)CC2, C15H26O:

Harmonic vibrations (cm^-1): 53, 61, 82, 103, 110, 144, 148, 175, 185, 211, 237, 251, 256, 278, 303, 332, 363, 399, 416, 436, 482, 527, 544, 602, 640, 702, 743, 764, 785, 790, 824, 836, 851, 868, 878, 900, 931, 939, 961, 970, 982, 990, 999, 1014, 1033, 1044, 1051, 1066, 1076, 1082, 1090, 1103, 1109, 1146, 1148, 1157, 1190, 1193, 1206, 1210, 1219, 1228, 1231, 1232, 1248, 1261, 1275, 1279, 1302, 1308, 1316, 1321, 1323, 1330, 1334, 1344, 1354, 1382, 1409, 1410, 1425, 1433, 1458, 1473, 1490, 1494, 1499, 1502, 1505, 1509, 1518, 1522, 1527, 1532, 2954, 2995, 3018, 3030, 3034, 3040, 3041, 3043, 3046, 3051, 3058, 3069, 3088, 3090, 3102, 3106, 3112, 3120, 3135, 3139, 3142, 3149, 3154, 3222, 3236, 3858
Zero-point energy: 1017 kJ/mol
Entropy at 298.15 K (vibrations below 60 cm^-1 counted as 60): 530.6 J/(mol K)
Rotational constants (GHz): 0.650, 0.414, 0.360

C[C@H](C1CC1)[C@H]1CCC[C@@H](CN[C@@H]2CC[C@H]2S)[C@@H]1S(N)(=O)=O, C16H30N2O2S2:

Harmonic vibrations (cm^-1): 38, 43, 57, 66, 76, 84, 109, 114, 117, 146, 153, 169, 190, 206, 207, 217, 236, 246, 253, 281, 291, 307, 310, 325, 356, 376, 391, 416, 420, 444, 464, 468, 507, 520, 538, 562, 563, 594, 630, 677, 687, 725, 762, 784, 788, 807, 830, 835, 840, 857, 875, 888, 901, 918, 930, 940, 942, 951, 962, 975, 980, 995, 1005, 1032, 1052, 1055, 1071, 1074, 1081, 1083, 1093, 1104, 1117, 1137, 1140, 1155, 1166, 1175, 1187, 1202, 1207, 1210, 1212, 1223, 1226, 1245, 1255, 1259, 1275, 1285, 1289, 1302, 1313, 1315, 1320, 1326, 1343, 1352, 1367, 1380, 1390, 1391, 1401, 1404, 1419, 1420, 1425, 1430, 1472, 1488, 1491, 1495, 1502, 1503, 1506, 1509, 1510, 1518, 1526, 1580, 2692, 3016, 3027, 3030, 3034, 3035, 3036, 3047, 3062, 3065, 3069, 3070, 3072, 3077, 3083, 3096, 3102, 3112, 3113, 3130, 3132, 3136, 3137, 3144, 3149, 3223, 3236, 3495, 3591, 3620
Zero-point energy: 1197 kJ/mol
Entropy at 298.15 K (vibrations below 60 cm^-1 counted as 60): 663.9 J/(mol K)
Rotational constants (GHz): 0.323, 0.193, 0.168

C[C@H](C1CC1)[C@@H]1CCC[C@H](CN[C@H]2CC[C@H]2S)[C@@H]1S(N)(=O)=O, C16H30N2O2S2:

Harmonic vibrations (cm^-1): 23, 29, 35, 68, 76, 80, 96, 116, 123, 148, 161, 170, 189, 204, 210, 233, 253, 260, 277, 284, 286, 294, 323, 336, 342, 374, 397, 414, 417, 435, 460, 479, 490, 501, 546, 582, 592, 607, 636, 667, 724, 728, 758, 801, 833, 834, 840, 857, 867, 888, 894, 904, 906, 912, 913, 938, 943, 951, 965, 987, 997, 1028, 1040, 1047, 1056, 1066, 1074, 1081, 1090, 1092, 1096, 1112, 1115, 1133, 1146, 1149, 1157, 1175, 1178, 1184, 1203, 1208, 1215, 1234, 1247, 1249, 1256, 1258, 1266, 1278, 1286, 1296, 1309, 1320, 1326, 1329, 1343, 1363, 1379, 1380, 1385, 1389, 1395, 1405, 1414, 1418, 1420, 1430, 1474, 1477, 1491, 1494, 1494, 1500, 1505, 1510, 1514, 1522, 1523, 1592, 2700, 2987, 2995, 3010, 3011, 3014, 3035, 3036, 3050, 3055, 3057, 3063, 3071, 3076, 3080, 3083, 3084, 3108, 3116, 3122, 3127, 3138, 3140, 3144, 3148, 3223, 3237, 3487, 3532, 3647
Zero-point energy: 1198 kJ/mol
Entropy at 298.15 K (vibrations below 60 cm^-1 counted as 60): 662.5 J/(mol K)
Rotational constants (GHz): 0.337, 0.148, 0.141

C[C@H](C1CC1)[C@@H]1S[C@H]2CNCC[C@@H]12, C11H19NS:

Harmonic vibrations (cm^-1): 53, 68, 97, 114, 148, 200, 225, 236, 259, 295, 329, 346, 364, 412, 447, 476, 506, 539, 641, 731, 771, 776, 785, 817, 831, 836, 873, 902, 935, 943, 957, 976, 1001, 1006, 1039, 1050, 1057, 1077, 1101, 1108, 1138, 1139, 1147, 1158, 1178, 1197, 1203, 1208, 1218, 1223, 1252, 1264, 1311, 1327, 1330, 1350, 1354, 1371, 1385, 1392, 1406, 1412, 1425, 1472, 1475, 1488, 1493, 1500, 1501, 1504, 1517, 3010, 3016, 3027, 3029, 3032, 3043, 3051, 3077, 3078, 3090, 3100, 3102, 3116, 3136, 3138, 3144, 3224, 3237, 3502
Zero-point energy: 753 kJ/mol
Entropy at 298.15 K (vibrations below 60 cm^-1 counted as 60): 467.7 J/(mol K)
Rotational constants (GHz): 1.102, 0.517, 0.391

C[C@H]([C@H]1C[C@@H]1C(=O)Nc1cnns1)N1CCC[C@@](S)(C(F)(F)F)C1, C14H19F3N4OS2:

Harmonic vibrations (cm^-1): 22, 27, 41, 50, 64, 74, 102, 104, 114, 123, 144, 172, 195, 220, 238, 246, 272, 278, 286, 302, 314, 322, 326, 342, 344, 368, 382, 420, 435, 440, 496, 510, 548, 549, 577, 578, 595, 618, 650, 656, 690, 718, 728, 744, 761, 799, 825, 845, 866, 887, 894, 896, 904, 917, 928, 946, 985, 994, 1004, 1016, 1021, 1048, 1076, 1082, 1101, 1116, 1123, 1130, 1142, 1154, 1180, 1192, 1200, 1208, 1224, 1226, 1238, 1246, 1264, 1279, 1311, 1312, 1315, 1321, 1340, 1342, 1362, 1383, 1387, 1393, 1407, 1407, 1429, 1449, 1488, 1491, 1494, 1498, 1504, 1509, 1516, 1520, 1585, 1738, 2700, 2942, 2956, 3026, 3039, 3040, 3060, 3076, 3101, 3112, 3113, 3114, 3128, 3148, 3150, 3188, 3237, 3248, 3503
Zero-point energy: 876 kJ/mol
Entropy at 298.15 K (vibrations below 60 cm^-1 counted as 60): 661.0 J/(mol K)
Rotational constants (GHz): 0.285, 0.165, 0.120